# Bond strengths of N#CCNCC=O, calculated (isolated molecules, 298.15 K, from a machine-learned potential, ±0.4 kcal/mol)

bond	radicals formed	bond dissociation enthalpy (kcal/mol)
C-C	[C]#N + [CH2]NCC=O	111.3
C-N	[CH2]C#N + [NH]CC=O	74.7
C-N	N#CC[NH] + [CH2]C=O	78.1
C-C	[CH2]NCC#N + formyl radical, [CH]=O	77.3
C-H	N#C[CH]NCC=O + hydrogen atom, [H]	82.0
N-H	N#CC[N]CC=O + hydrogen atom, [H]	97.9
C-H	N#CCN[CH]C=O + hydrogen atom, [H]	77.8
C-H	N#CCNC[C]=O + hydrogen atom, [H]	90.0